Computed conformers (gas phase, atoms numbered as in the SMILES, hydrogens last, ±0.004 eV):

C=C(C)/C=C\CNC(C)=O

conformer: shape, energy above the lowest (eV)
1: C1-C2-C4-C5 45°; C4-C5-C6-N7 135°; C5-C6-N7-C8 84°; C6-N7-C8-C9 -175°, 0.000
2: C1-C2-C4-C5 -52°; C4-C5-C6-N7 111°; C5-C6-N7-C8 83°; C6-N7-C8-C9 -175°, 0.026
3: C1-C2-C4-C5 -179°; C4-C5-C6-N7 92°; C5-C6-N7-C8 165°; C6-N7-C8-C9 178°, 0.029
4: C1-C2-C4-C5 180°; C4-C5-C6-N7 124°; C5-C6-N7-C8 94°; C6-N7-C8-C9 -173°, 0.031
5: C1-C2-C4-C5 -175°; C4-C5-C6-N7 82°; C5-C6-N7-C8 -162°; C6-N7-C8-C9 177°, 0.035

C=C(C)CC=C=Cc1ccco1

1: C1-C2-C4-C5 109°; C2-C4-C5-C6 -11°; C6-C7-C8-C9 -179°, 0.000
2: C1-C2-C4-C5 113°; C2-C4-C5-C6 119°; C6-C7-C8-C9 179°, 0.009
3: C1-C2-C4-C5 -8°; C2-C4-C5-C6 117°; C6-C7-C8-C9 179°, 0.020
4: C1-C2-C4-C5 -113°; C2-C4-C5-C6 -118°; C6-C7-C8-C9 1°, 0.025
5: C1-C2-C4-C5 -117°; C2-C4-C5-C6 116°; C6-C7-C8-C9 -179°, 0.046

C=CCC[C@@](O)(OC)OC(C)=O

1: C1-C2-C3-C4 118°; C2-C3-C4-C5 176°; C3-C4-C5-O6 179°; C4-C5-O6-H20 -65°; C4-C5-O7-C8 -176°; hydrogen bond O6-H···O12 1.92 Å, 0.000
2: C1-C2-C3-C4 7°; C2-C3-C4-C5 90°; C3-C4-C5-O6 -49°; C4-C5-O6-H20 -58°; C4-C5-O7-C8 -174°; hydrogen bond O6-H···O12 2.01 Å, 0.065
3: C1-C2-C3-C4 112°; C2-C3-C4-C5 73°; C3-C4-C5-O6 176°; C4-C5-O6-H20 -173°; C4-C5-O7-C8 -67°; hydrogen bond O6-H···O12 1.91 Å, 0.082
4: C1-C2-C3-C4 -128°; C2-C3-C4-C5 67°; C3-C4-C5-O6 49°; C4-C5-O6-H20 -153°; C4-C5-O7-C8 -176°; hydrogen bond O6-H···O12 1.76 Å, 0.085
5: C1-C2-C3-C4 -1°; C2-C3-C4-C5 -176°; C3-C4-C5-O6 60°; C4-C5-O6-H20 -80°; C4-C5-O7-C8 -176°; hydrogen bond O6-H···O12 1.80 Å, 0.086

c1cc2c(cn1)CCCNCC2

1: differs in other angles, 0.000
2: differs in other angles, 0.055
3: differs in other angles, 0.226
4: differs in other angles, 0.329